Electron affinities of radicals (calculated, isolated molecules, 298.15 K, from a machine-learned potential, ±0.6 kcal/mol)

radical: anion; electron affinity (kcal/mol)
- [CH2]C(=O)Nc1ncccc1-c1ccc(N)cc1: [CH2-]C(=O)Nc1ncccc1-c1ccc(N)cc1; 41.8
- [CH2]C(=O)Nc1ncccc1C(F)(F)F: [CH2-]C(=O)Nc1ncccc1C(F)(F)F; 48.5
- [CH2]C(=O)Nc1ncccc1-c1ccc(Cl)cc1: [CH2-]C(=O)Nc1ncccc1-c1ccc(Cl)cc1; 50.4
- CC(=O)Nc1ncccc1-c1ccc([NH])cc1: CC(=O)Nc1ncccc1-c1ccc([NH-])cc1; 50.9
- CC(=O)[N]c1ncccc1-c1ccc(N)cc1: CC(=O)[N-]c1ncccc1-c1ccc(N)cc1; 61.5
- CC(=O)[N]c1ncccc1-c1ccc(Cl)cc1: CC(=O)[N-]c1ncccc1-c1ccc(Cl)cc1; 68.0
- CC(=O)[N]c1ncccc1C(F)(F)F: CC(=O)[N-]c1ncccc1C(F)(F)F; 72.2